## Bonds broken and formed (calculated, isolated molecules, 298.15 K, bond dissociation enthalpies in kJ/mol, ±1.6 kJ/mol)

FCP + methane, C → CCP + hydrogen fluoride, F: ΔH -48.1 kJ/mol
  broken: C-F in FCP 441.6, C-H in methane, C 438.0
  formed: C-C in CCP 357.4, F-H in hydrogen fluoride, F 570.3